# Calculated bond dissociation enthalpies (isolated molecules, 298.15 K, some bonds left out, machine-learned potential, ±0.02 eV)

## N#CCC(=S)CCO

{"bond": "C-C", "radicals_formed": "[CH2]C(=S)CC#N + [CH2]O", "bond_dissociation_enthalpy_ev": 2.972}
{"bond": "C-C", "radicals_formed": "[CH2]C#N + OCC[C]=S", "bond_dissociation_enthalpy_ev": 3.229}
{"bond": "C-H", "radicals_formed": "N#C[CH]C(=S)CCO + [H]", "bond_dissociation_enthalpy_ev": 3.463}
{"bond": "C-H", "radicals_formed": "N#CCC(=S)[CH]CO + [H]", "bond_dissociation_enthalpy_ev": 3.589}
{"bond": "C-C", "radicals_formed": "N#CC[C]=S + [CH2]CO", "bond_dissociation_enthalpy_ev": 3.820}
{"bond": "C-H", "radicals_formed": "N#CCC(=S)C[CH]O + [H]", "bond_dissociation_enthalpy_ev": 4.079}
{"bond": "C-O", "radicals_formed": "[CH2]CC(=S)CC#N + [OH]", "bond_dissociation_enthalpy_ev": 4.129}
{"bond": "C-C", "radicals_formed": "[C]#N + [CH2]C(=S)CCO", "bond_dissociation_enthalpy_ev": 4.365}
{"bond": "O-H", "radicals_formed": "N#CCC(=S)CC[O] + [H]", "bond_dissociation_enthalpy_ev": 4.609}

## CS(=O)(=O)CC(=O)OCC#N

{"bond": "C-S", "radicals_formed": "C[S](=O)=O + [CH2]C(=O)OCC#N", "bond_dissociation_enthalpy_ev": 2.810}
{"bond": "C-S", "radicals_formed": "[CH3] + N#CCOC(=O)C[S](=O)=O", "bond_dissociation_enthalpy_ev": 3.232}
{"bond": "C-O", "radicals_formed": "CS(=O)(=O)CC([O])=O + [CH2]C#N", "bond_dissociation_enthalpy_ev": 3.412}
{"bond": "C-H", "radicals_formed": "CS(=O)(=O)CC(=O)O[CH]C#N + [H]", "bond_dissociation_enthalpy_ev": 3.986}
{"bond": "C-C", "radicals_formed": "[CH2]S(C)(=O)=O + N#CCO[C]=O", "bond_dissociation_enthalpy_ev": 4.126}
{"bond": "C-H", "radicals_formed": "CS(=O)(=O)[CH]C(=O)OCC#N + [H]", "bond_dissociation_enthalpy_ev": 4.367}
{"bond": "C-O", "radicals_formed": "CS(=O)(=O)C[C]=O + N#CC[O]", "bond_dissociation_enthalpy_ev": 4.389}
{"bond": "C-H", "radicals_formed": "[CH2]S(=O)(=O)CC(=O)OCC#N + [H]", "bond_dissociation_enthalpy_ev": 4.565}
{"bond": "C-C", "radicals_formed": "[CH2]OC(=O)CS(C)(=O)=O + [C]#N", "bond_dissociation_enthalpy_ev": 4.948}

## CC(=O)OOC[Si](C)(C)C

{"bond": "O-O", "radicals_formed": "CC([O])=O + C[Si](C)(C)C[O]", "bond_dissociation_enthalpy_ev": 1.249}
{"bond": "C-O", "radicals_formed": "CC(=O)O[O] + [CH2][Si](C)(C)C", "bond_dissociation_enthalpy_ev": 3.124}
{"bond": "C-O", "radicals_formed": "C[C]=O + C[Si](C)(C)CO[O]", "bond_dissociation_enthalpy_ev": 3.413}
{"bond": "C-Si", "radicals_formed": "CC(=O)OOC[Si](C)C + [CH3]", "bond_dissociation_enthalpy_ev": 4.020}
{"bond": "C-H", "radicals_formed": "[CH2]C(=O)OOC[Si](C)(C)C + [H]", "bond_dissociation_enthalpy_ev": 4.286}
{"bond": "C-H", "radicals_formed": "[CH2][Si](C)(C)COOC(C)=O + [H]", "bond_dissociation_enthalpy_ev": 4.389}

## N#CC1CCC1Cc1ccccc1

{"bond": "C-C", "radicals_formed": "N#CC1[CH]CC1 + [CH2]c1ccccc1", "bond_dissociation_enthalpy_ev": 3.510}
{"bond": "C-H", "radicals_formed": "N#CC1CCC1[CH]c1ccccc1 + [H]", "bond_dissociation_enthalpy_ev": 3.872}
{"bond": "C-H", "radicals_formed": "N#C[C]1CCC1Cc1ccccc1 + [H]", "bond_dissociation_enthalpy_ev": 4.000}
{"bond": "C-H", "radicals_formed": "N#CC1CC[C]1Cc1ccccc1 + [H]", "bond_dissociation_enthalpy_ev": 4.313}
{"bond": "C-H", "radicals_formed": "N#CC1C[CH]C1Cc1ccccc1 + [H]", "bond_dissociation_enthalpy_ev": 4.383}
{"bond": "C-H", "radicals_formed": "N#CC1[CH]CC1Cc1ccccc1 + [H]", "bond_dissociation_enthalpy_ev": 4.422}
{"bond": "C-C", "radicals_formed": "[CH2]C1CCC1C#N + [c]1ccccc1", "bond_dissociation_enthalpy_ev": 4.454}
{"bond": "C-H", "radicals_formed": "N#CC1CCC1Cc1[c]cccc1 + [H]", "bond_dissociation_enthalpy_ev": 4.874}
{"bond": "C-H", "radicals_formed": "N#CC1CCC1Cc1c[c]ccc1 + [H]", "bond_dissociation_enthalpy_ev": 4.888}
{"bond": "C-H", "radicals_formed": "N#CC1CCC1Cc1cc[c]cc1 + [H]", "bond_dissociation_enthalpy_ev": 4.897}
{"bond": "C-C", "radicals_formed": "[C]#N + [CH]1CCC1Cc1ccccc1", "bond_dissociation_enthalpy_ev": 5.336}